Calculated bond dissociation enthalpy by substituent (isolated molecules, 298.15 K, machine-learned potential, ±2 kJ/mol)

substituent,molecule,product,bond dissociation enthalpy (kJ/mol)
ethyl,CCC=C=CCc1cccs1,[CH]=C=CCC + [CH2]c1cccs1,269
H,C=C=CCc1cccs1,[CH]=C=C + [CH2]c1cccs1,270
acetoxy,CC(=O)OC=C=CCc1cccs1,[CH]=C=COC(C)=O + [CH2]c1cccs1,262
phenyl,C(=CCc1cccs1)=Cc1ccccc1,[CH]=C=Cc1ccccc1 + [CH2]c1cccs1,247
acetamido,CC(=O)NC=C=CCc1cccs1,[CH]=C=CNC(C)=O + [CH2]c1cccs1,254

substituent,molecule,product,bond dissociation enthalpy (kJ/mol)
methylsulfonyl,COC(=O)c1cccc(NCS(C)(=O)=O)c1,COC(=O)c1[c]ccc(NCS(C)(=O)=O)c1 + [H],478
carboxy,COC(=O)c1cccc(NCC(=O)O)c1,COC(=O)c1[c]ccc(NCC(=O)O)c1 + [H],480
amino,COC(=O)c1cccc(NCN)c1,COC(=O)c1[c]ccc(NCN)c1 + [H],480
dimethylamino,COC(=O)c1cccc(NCN(C)C)c1,COC(=O)c1[c]ccc(NCN(C)C)c1 + [H],479
phenyl,COC(=O)c1cccc(NCc2ccccc2)c1,COC(=O)c1[c]ccc(NCc2ccccc2)c1 + [H],479

substituent,molecule,product,bond dissociation enthalpy (kJ/mol)
H,COC(C)(Br)OC,C[O] + CO[C](C)Br,375
ethyl,CCCC(Br)(OC)OC,CCC[C](Br)OC + C[O],374
aminomethyl,COC(Br)(CCN)OC,C[O] + CO[C](Br)CCN,375
methylsulfinyl,COC(Br)(CS(C)=O)OC,C[O] + CO[C](Br)CS(C)=O,371
ethynyl,C#CCC(Br)(OC)OC,C#CC[C](Br)OC + C[O],379